## Computed electron affinities of radicals (gas phase, 298.15 K, ±0.5 kcal/mol)

radical: anion; electron affinity (kcal/mol)
[CH2]C(=O)OC(=O)CP(C)C: [CH2-]C(=O)OC(=O)CP(C)C; 58.4
CC(=O)OC(=O)[CH]P(C)C: CC(=O)OC(=O)[CH-]P(C)C; 60.8
[CH2]C(=O)OC(=O)CS: [CH2-]C(=O)OC(=O)CS; 64.8
CC(=O)OC(=O)[CH]S: CC(=O)OC(=O)[CH-]S; 54.6
CC(=O)OC(=O)C[S]: CC(=O)OC(=O)C[S-]; 65.8
[CH2]C(=O)OC(=O)CS(C)=O: [CH2-]C(=O)OC(=O)CS(C)=O; 64.3
CC(=O)OC(=O)[CH]S(C)=O: CC(=O)OC(=O)[CH-]S(C)=O; 70.5
[CH2]C(=O)OC(=O)Cc1ccc(C#N)cc1: [CH2-]C(=O)OC(=O)Cc1ccc(C#N)cc1; 67.9
CC(=O)OC(=O)[CH]c1ccc(C#N)cc1: CC(=O)OC(=O)[CH-]c1ccc(C#N)cc1; 72.3